# Geometry and vibrations of C[S@@](=O)C[C@H](O)[C@@H](O)S, C4H10O3S2, calculated (gas phase, Å, at the energy minimum)

19
C[S@@](=O)C[C@H](O)[C@@H](O)S
C -0.234 2.572 0.971
S 0.769 1.263 1.676
O -0.151 0.460 2.540
C 1.035 0.293 0.170
C -0.209 -0.473 -0.272
O -0.558 -1.454 0.679
C 0.071 -1.226 -1.571
O 1.100 -2.157 -1.385
S -1.465 -1.946 -2.237
H 0.369 3.144 0.268
H -1.115 2.153 0.490
H -0.532 3.203 1.804
H 1.832 -0.411 0.401
H 1.387 0.985 -0.597
H -1.041 0.215 -0.450
H -0.604 -1.000 1.539
H 0.411 -0.534 -2.340
H 0.840 -2.702 -0.634
H -1.905 -2.385 -1.052

Harmonic vibrations (cm^-1): 38, 75, 115, 148, 207, 223, 262, 283, 306, 314, 341, 380, 412, 467, 526, 663, 670, 679, 705, 796, 858, 900, 947, 952, 973, 1037, 1061, 1084, 1135, 1207, 1228, 1258, 1294, 1334, 1342, 1384, 1432, 1440, 1456, 1472, 1476, 2700, 3033, 3050, 3060, 3097, 3131, 3155, 3162, 3589, 3781
Zero-point energy: 386.6 kJ/mol
Entropy at 298.15 K (vibrations below 60 cm^-1 counted as 60): 431.8 J/(mol K)
Rotational constants (GHz): 2.398, 0.575, 0.564